## Isomers of C8H14NO2P (computed, isolated molecules, 298.15 K, ±0.01 eV)

{"isomer": "C=CC[P@@](C)[C@H]1CC[C@H]1[N+](=O)[O-]", "enthalpy_above_the_lowest_of_these_ev": 0.095}
{"isomer": "C=CC[P@@](C)[C@@H]1CC[C@@H]1[N+](=O)[O-]", "enthalpy_above_the_lowest_of_these_ev": 0.071}
{"isomer": "C=CC[P@@](C)[C@H]1CC[C@@H]1[N+](=O)[O-]", "enthalpy_above_the_lowest_of_these_ev": 0.000}
{"isomer": "C=CC[P@@](C)[C@@H]1CC[C@H]1[N+](=O)[O-]", "enthalpy_above_the_lowest_of_these_ev": 0.013}